Heats of reaction (calculated, gas phase, 298.15 K, ±3 kJ/mol):

reaction: type; reaction enthalpy (kJ/mol)
CN=C(CB(O)O)CC(=O)O + [H][H] = CNC(CB(O)O)CC(=O)O: hydrogenation of the C=N bond; -79.7
CN=C(CB(O)O)CC(=O)O + CO = CN=C(CB(O)O)CC(=O)OC + O: esterification with methanol; -19.0
CC(C)(C)n1nnnc1C(F)(F)F + C = Cc1nnnn1C(C)(C)C + FC(F)F: exchange of groups with methane; -21.6
CC(C)(C)n1nnnc1C(F)(F)F + ClCl = CC(C)(CCl)n1nnnc1C(F)(F)F + Cl: chlorination of a saturated carbon; -109.1
CP(C)C(OC(F)(F)F)C(C)(CO)c1ccccn1 + ClCl = CP(C)C(OC(F)(F)F)C(CO)(CCl)c1ccccn1 + Cl: chlorination of a saturated carbon; -106.1
CP(C)C(OC(F)(F)F)C(C)(CO)c1ccccn1 + ClCl = CP(C)C(OC(F)(F)F)C(C)(CO)c1ccc(Cl)cn1 + Cl: chlorination of the aromatic ring; -110.9